Proton affinities, computed (isolated molecules, 298.15 K, ±2 kJ/mol)

O=CC1CC(=O)N(Cl)C1

ion formed	atom	proton affinity (kJ/mol)
O=CC1CC(=[OH+])N(Cl)C1	O	859.8
O=C1CC(C=[OH+])CN1Cl	O	775.4

O=CC1CC(=O)N(F)C1

ion formed	atom	proton affinity (kJ/mol)
O=CC1CC(=[OH+])N(F)C1	O	842.6
O=C1CC(C=[OH+])CN1F	O	768.5

O=CC1CC(=O)N(O)C1

ion formed	atom	proton affinity (kJ/mol)
O=CC1CC(=[OH+])N(O)C1	O	868.8
O=CC1CC(=O)N([OH2+])C1	O	772.3
O=C1CC(C=[OH+])CN1O	O	771.8

O=CC1CC(=O)N(S)C1

ion formed	atom	proton affinity (kJ/mol)
O=CC1CC(=[OH+])N(S)C1	O	880.7
O=C1CC(C=[OH+])CN1S	O	780.0

O=CC1CC(=O)N([N+](=O)[O-])C1

ion formed	atom	proton affinity (kJ/mol)
O=CC1CC(=[OH+])N([N+](=O)[O-])C1	O	836.5
O=C1CC(C=[OH+])CN1[N+](=O)[O-]	O	727.0

O=CC1CC(=O)N(c2ccccc2)C1

ion formed	atom	proton affinity (kJ/mol)
O=CC1CC(=[OH+])N(c2ccccc2)C1	O	906.0
O=C1CC(C=[OH+])CN1c1ccccc1	O	768.3

O=CN1CC(C(F)(F)F)CC1=O

ion formed	atom	proton affinity (kJ/mol)
O=CN1CC(C(F)(F)F)CC1=[OH+]	O	832.5
O=C1CC(C(F)(F)F)CN1C=[OH+]	O	831.6

O=CN1CC(CO)CC1=O

ion formed	atom	proton affinity (kJ/mol)
O=CN1CC(CO)CC1=[OH+]	O	880.6
O=C1CC(CO)CN1C=[OH+]	O	878.3